# Conformers, computed (gas phase, atoms numbered as in the SMILES, hydrogens last, machine-learned potential, ±0.4 kJ/mol)

## C1CS[C@H](NC[C@H]2CSCC[C@@H]3CNC[C@H]23)C1

conformer: shape | relative energy (kJ/mol)
- 1: S3-C4-N5-C6 57°; C4-N5-C6-C7 66°; N5-C6-C7-C8 56° | 0.00
- 2: S3-C4-N5-C6 65°; C4-N5-C6-C7 -163°; N5-C6-C7-C8 75° | 4.81
- 3: S3-C4-N5-C6 137°; C4-N5-C6-C7 75°; N5-C6-C7-C8 59° | 5.69
- 4: S3-C4-N5-C6 156°; C4-N5-C6-C7 -174°; N5-C6-C7-C8 71° | 13.18
- 5: S3-C4-N5-C6 156°; C4-N5-C6-C7 -179°; N5-C6-C7-C8 163° | 14.05

## C1CS[C@H](NC[C@H]2CSCC[C@@H]3CNC[C@@H]23)C1

- 1: S3-C4-N5-C6 63°; C4-N5-C6-C7 -179°; N5-C6-C7-C8 -69° | 0.00
- 2: S3-C4-N5-C6 179°; C4-N5-C6-C7 -175°; N5-C6-C7-C8 60° | 10.38
- 3: S3-C4-N5-C6 69°; C4-N5-C6-C7 180°; N5-C6-C7-C8 54° | 11.23
- 4: S3-C4-N5-C6 71°; C4-N5-C6-C7 -179°; N5-C6-C7-C8 58° | 11.66
- 5: S3-C4-N5-C6 176°; C4-N5-C6-C7 -77°; N5-C6-C7-C8 179° | 14.14

## CC(=O)NCOc1cccc(C=O)c1

- 1: C1-C2-N4-C5 -179°; C2-N4-C5-O6 -120°; N4-C5-O6-C7 74°; C5-O6-C7-C8 -176°; C10-C11-C12-O13 1° | 0.00
- 2: C1-C2-N4-C5 -178°; C2-N4-C5-O6 -120°; N4-C5-O6-C7 74°; C5-O6-C7-C8 -176°; C10-C11-C12-O13 0° | 0.32
- 3: C1-C2-N4-C5 176°; C2-N4-C5-O6 -119°; N4-C5-O6-C7 74°; C5-O6-C7-C8 7°; C10-C11-C12-O13 -179° | 1.16
- 4: C1-C2-N4-C5 177°; C2-N4-C5-O6 -120°; N4-C5-O6-C7 74°; C5-O6-C7-C8 5°; C10-C11-C12-O13 -1° | 1.39
- 5: C1-C2-N4-C5 174°; C2-N4-C5-O6 -93°; N4-C5-O6-C7 178°; C5-O6-C7-C8 -2°; C10-C11-C12-O13 179° | 10.57

## OCC[C@H]1C[C@H](F)[C@H](/N=C\c2ccccc2)c2nccnc21

- 1: H23-O1-C2-C3 -39°; O1-C2-C3-C4 79°; C2-C3-C4-C5 147°; C6-C8-N9-C10 129°; N9-C10-C11-C12 -134°; hydrogen bond O1-H···N21 1.87 Å | 0.00
- 2: H23-O1-C2-C3 -39°; O1-C2-C3-C4 80°; C2-C3-C4-C5 148°; C6-C8-N9-C10 128°; N9-C10-C11-C12 48°; hydrogen bond O1-H···N21 1.87 Å | 0.04
- 3: H23-O1-C2-C3 -178°; O1-C2-C3-C4 -80°; C2-C3-C4-C5 61°; C6-C8-N9-C10 119°; N9-C10-C11-C12 -53° | 4.50
- 4: H23-O1-C2-C3 -36°; O1-C2-C3-C4 82°; C2-C3-C4-C5 150°; C6-C8-N9-C10 -106°; N9-C10-C11-C12 -133°; hydrogen bond O1-H···N21 1.86 Å | 5.92
- 5: H23-O1-C2-C3 64°; O1-C2-C3-C4 -177°; C2-C3-C4-C5 167°; C6-C8-N9-C10 120°; N9-C10-C11-C12 -53° | 6.93

## OCC[C@H]1C[C@H](F)[C@@H](/N=C\c2ccccc2)c2nccnc21

- 1: H23-O1-C2-C3 -80°; O1-C2-C3-C4 66°; C2-C3-C4-C5 -76°; C6-C8-N9-C10 -126°; N9-C10-C11-C12 -45°; hydrogen bond O1-H···N9 1.94 Å | 0.00
- 2: H23-O1-C2-C3 78°; O1-C2-C3-C4 -50°; C2-C3-C4-C5 -178°; C6-C8-N9-C10 -122°; N9-C10-C11-C12 -52°; hydrogen bond O1-H···N21 2.11 Å | 6.51
- 3: H23-O1-C2-C3 -80°; O1-C2-C3-C4 65°; C2-C3-C4-C5 -78°; C6-C8-N9-C10 -116°; N9-C10-C11-C12 -137°; hydrogen bond O1-H···N9 1.95 Å | 6.75
- 4: H23-O1-C2-C3 -55°; O1-C2-C3-C4 72°; C2-C3-C4-C5 150°; C6-C8-N9-C10 -122°; N9-C10-C11-C12 -52°; hydrogen bond O1-H···N21 1.95 Å | 12.61
- 5: H23-O1-C2-C3 -34°; O1-C2-C3-C4 79°; C2-C3-C4-C5 146°; C6-C8-N9-C10 -120°; N9-C10-C11-C12 52°; hydrogen bond O1-H···N21 1.87 Å | 13.32